Conformers (calculated, gas phase, atoms numbered as in the SMILES, hydrogens last, ±0.4 kJ/mol):

**OB(O)[C@H](c1ccccc1)c1ccc(F)cc1**

| conformer | shape | energy above the lowest (kJ/mol) |
| --- | --- | --- |
| 1 | H18-O1-B2-O3 0°; O1-B2-O3-H19 177°; O1-B2-C4-C5 -158°; B2-C4-C5-C6 91°; B2-C4-C11-C12 -154° | 0.00 |
| 2 | H18-O1-B2-O3 -178°; O1-B2-O3-H19 0°; O1-B2-C4-C5 -18°; B2-C4-C5-C6 -50°; B2-C4-C11-C12 113° | 3.34 |
| 3 | H18-O1-B2-O3 -177°; O1-B2-O3-H19 178°; O1-B2-C4-C5 -34°; B2-C4-C5-C6 -43°; B2-C4-C11-C12 -79° | 4.46 |
| 4 | H18-O1-B2-O3 180°; O1-B2-O3-H19 0°; O1-B2-C4-C5 -130°; B2-C4-C5-C6 -61°; B2-C4-C11-C12 44° | 9.75 |

**CN(C)[C@H]1CC[C@]2(C(=O)NC3CCCCC3)NCOC[C@H]12**

| conformer | shape | energy above the lowest (kJ/mol) |
| --- | --- | --- |
| 1 | C1-N2-C4-C5 169°; C6-C7-C8-O9 -104°; C7-C8-N10-C11 -171°; C8-N10-C11-C12 75°; hydrogen bond N10-H···N2 2.05 Å | 0.00 |
| 2 | C1-N2-C4-C5 166°; C6-C7-C8-O9 -105°; C7-C8-N10-C11 -173°; C8-N10-C11-C12 154°; hydrogen bond N10-H···N2 2.08 Å | 3.13 |
| 3 | C1-N2-C4-C5 68°; C6-C7-C8-O9 -103°; C7-C8-N10-C11 -171°; C8-N10-C11-C12 -162°; C6 on C7 equatorial; C8 on C7 axial; C4 on C21 axial; N10 on C11 equatorial | 7.50 |
| 4 | C1-N2-C4-C5 70°; C6-C7-C8-O9 82°; C7-C8-N10-C11 -179°; C8-N10-C11-C12 79° | 10.67 |
| 5 | C1-N2-C4-C5 69°; C6-C7-C8-O9 118°; C7-C8-N10-C11 176°; C8-N10-C11-C12 -79°; C6 on C7 equatorial; C8 on C7 axial; C4 on C21 axial; N10 on C11 equatorial | 16.13 |

**CN(C)[C@H]1CC[C@@]2(C(=O)NC3CCCCC3)NCOC[C@H]12**

| conformer | shape | energy above the lowest (kJ/mol) |
| --- | --- | --- |
| 1 | C1-N2-C4-C5 -60°; C6-C7-C8-O9 -11°; C7-C8-N10-C11 173°; C8-N10-C11-C12 -74°; hydrogen bond N10-H···O19 1.96 Å | 0.00 |
| 2 | C1-N2-C4-C5 -60°; C6-C7-C8-O9 -8°; C7-C8-N10-C11 178°; C8-N10-C11-C12 87°; hydrogen bond N10-H···O19 1.95 Å | 1.86 |
| 3 | C1-N2-C4-C5 159°; C6-C7-C8-O9 -14°; C7-C8-N10-C11 172°; C8-N10-C11-C12 -78°; hydrogen bond N10-H···O19 1.97 Å | 2.65 |
| 4 | C1-N2-C4-C5 60°; C6-C7-C8-O9 -9°; C7-C8-N10-C11 177°; C8-N10-C11-C12 82°; hydrogen bond N10-H···O19 1.93 Å | 3.59 |
| 5 | C1-N2-C4-C5 -60°; C6-C7-C8-O9 -9°; C7-C8-N10-C11 175°; C8-N10-C11-C12 -60°; hydrogen bond N10-H···O19 1.94 Å | 8.21 |

**CN(C)[C@H]1CC[C@@]2(C(=O)NC3CCCCC3)NCOC[C@@H]12**

| conformer | shape | energy above the lowest (kJ/mol) |
| --- | --- | --- |
| 1 | C1-N2-C4-C5 175°; C6-C7-C8-O9 -81°; C7-C8-N10-C11 -176°; C8-N10-C11-C12 -64°; hydrogen bond N10-H···N17 2.14 Å | 0.00 |
| 2 | C1-N2-C4-C5 -55°; C6-C7-C8-O9 -81°; C7-C8-N10-C11 -179°; C8-N10-C11-C12 -98°; C6 on C7 equatorial; C8 on C7 axial; C4 on C21 axial; N10 on C11 equatorial | 4.83 |
| 3 | C1-N2-C4-C5 93°; C6-C7-C8-O9 -79°; C7-C8-N10-C11 -179°; C8-N10-C11-C12 137° | 10.60 |
| 4 | C1-N2-C4-C5 56°; C6-C7-C8-O9 -30°; C7-C8-N10-C11 168°; C8-N10-C11-C12 -72° | 15.35 |
| 5 | C1-N2-C4-C5 57°; C6-C7-C8-O9 -29°; C7-C8-N10-C11 176°; C8-N10-C11-C12 -156° | 17.14 |

**C=C(O)COC**

| conformer | shape | energy above the lowest (kJ/mol) |
| --- | --- | --- |
| 1 | C1-C2-O3-H9 169°; C1-C2-C4-O5 -140°; C2-C4-O5-C6 72°; hydrogen bond O3-H···O5 2.15 Å | 0.00 |
| 2 | C1-C2-O3-H9 162°; C1-C2-C4-O5 -142°; C2-C4-O5-C6 -174°; hydrogen bond O3-H···O5 2.07 Å | 3.20 |
| 3 | C1-C2-O3-H9 1°; C1-C2-C4-O5 1°; C2-C4-O5-C6 -179° | 8.05 |
| 4 | C1-C2-O3-H9 -3°; C1-C2-C4-O5 -11°; C2-C4-O5-C6 -82° | 8.54 |
| 5 | C1-C2-O3-H9 2°; C1-C2-C4-O5 -122°; C2-C4-O5-C6 65° | 10.33 |

**COc1csnc1C(=O)[C@H]1CCO[C@H]2NCC[C@H](C)[C@@H]21**

| conformer | shape | energy above the lowest (kJ/mol) |
| --- | --- | --- |
| 1 | C1-O2-C3-C4 -1°; N6-C7-C8-O9 -172°; C7-C8-C10-C11 84° | 0.00 |
| 2 | C1-O2-C3-C4 0°; N6-C7-C8-O9 159°; C7-C8-C10-C11 130° | 5.49 |
| 3 | C1-O2-C3-C4 0°; N6-C7-C8-O9 -170°; C7-C8-C10-C11 92° | 6.02 |
| 4 | C1-O2-C3-C4 -98°; N6-C7-C8-O9 148°; C7-C8-C10-C11 140° | 10.29 |
| 5 | C1-O2-C3-C4 1°; N6-C7-C8-O9 156°; C7-C8-C10-C11 177° | 10.78 |